Isomers (calculated, gas phase, 298.15 K)

**C10H10N2O2 (±0.6 kcal/mol)**

isomer: relative enthalpy (kcal/mol)
CC(=O)OCNc1cccc(C#N)c1: 0.0
COc1c[nH]c2cc(C(N)=O)ccc12: 0.2
NCc1cc(Oc2ccccc2)on1: 49.7
COCc1cc(-c2ccncc2)on1: 52.4
COCNC(=O)c1cccc(C#N)c1: 11.0

**C8H11NO2 (±0.2 kcal/mol)**

CO[C@@H]1C[C@H](C#N)CCC1=O: 1.3
CO[C@@H]1C[C@@H](C#N)CCC1=O: 0.0

**C13H12OS (±0.2 kcal/mol)**

c1ccc(O[C@@H]2C[C@@H]2c2cccs2)cc1: 1.1
c1ccc(O[C@@H]2C[C@H]2c2cccs2)cc1: 0.0

**C11H10ClF (±0.2 kcal/mol)**

F/C=C(/c1ccc(Cl)cc1)C1CC1: 0.4
F/C=C(\c1ccc(Cl)cc1)C1CC1: 0.0